Isomers, computed (gas phase, 298.15 K):

**C9H10F4N2O (±3 kJ/mol)**

{"isomer": "Cc1cc(OC(F)(F)F)ncc1N(C)CF", "enthalpy_above_the_lowest_of_these_kj_per_mol": 25.1}
{"isomer": "CC(C)(C)c1nc(OC(F)(F)F)cnc1F", "enthalpy_above_the_lowest_of_these_kj_per_mol": 0.0}

**C10H15NO2SSi (±3 kJ/mol)**

{"isomer": "C[Si](C)(C)/C=N\\OC(=O)Cc1cccs1", "enthalpy_above_the_lowest_of_these_kj_per_mol": 35.2}
{"isomer": "C[Si](C)(C)CC(=O)O/N=C\\c1cccs1", "enthalpy_above_the_lowest_of_these_kj_per_mol": 0.0}

**C20H31N3O (±1.4 kJ/mol)**

{"isomer": "c1ncc2c(n1)CNCCC[C@@H]2CO[C@]12CCCCC[C@H]1CCC2", "enthalpy_above_the_lowest_of_these_kj_per_mol": 0.0}
{"isomer": "c1ncc2c(n1)CNCCC[C@@H]2CO[C@@]12CCCCC[C@H]1CCC2", "enthalpy_above_the_lowest_of_these_kj_per_mol": 0.7}
{"isomer": "c1ncc2c(n1)CNCCC[C@@H]2CO[C@]12CCCCC[C@@H]1CCC2", "enthalpy_above_the_lowest_of_these_kj_per_mol": 3.8}
{"isomer": "c1ncc2c(n1)CNCCC[C@@H]2CO[C@@]12CCCCC[C@@H]1CCC2", "enthalpy_above_the_lowest_of_these_kj_per_mol": 14.9}

**C14H14O2 (±1.1 kJ/mol)**

{"isomer": "C#C[C@@H]1CC[C@H](c2ccc(OC)cc2)C1=O", "enthalpy_above_the_lowest_of_these_kj_per_mol": 0.0}
{"isomer": "C#C[C@@H]1CC[C@@H](c2ccc(OC)cc2)C1=O", "enthalpy_above_the_lowest_of_these_kj_per_mol": 1.1}

**C16H18N6S (±4 kJ/mol)**

{"isomer": "CC(C)c1cc(CNc2cnn[nH]2)c(/N=N/c2ccccc2)s1", "enthalpy_above_the_lowest_of_these_kj_per_mol": 127.6}
{"isomer": "Sc1cncc2c1nc(CN[C@@H]1CCCNC1)c1ccnnc12", "enthalpy_above_the_lowest_of_these_kj_per_mol": 0.0}

**C8H11F3O2S (±3 kJ/mol)**

{"isomer": "C=C[C@@H](OC/C=C/OC(F)(F)F)SC", "enthalpy_above_the_lowest_of_these_kj_per_mol": 125.0}
{"isomer": "C=C[C@@H](OC(F)(F)F)S/C=C\\CCO", "enthalpy_above_the_lowest_of_these_kj_per_mol": 98.0}
{"isomer": "C[S@@](=O)[C@H]1C=CCC[C@@H]1OC(F)(F)F", "enthalpy_above_the_lowest_of_these_kj_per_mol": 43.3}
{"isomer": "C=C[C@@H](OC(F)(F)F)S/C=C\\COC", "enthalpy_above_the_lowest_of_these_kj_per_mol": 146.1}
{"isomer": "C=C[C@@H](OC/C=C/C(F)(F)F)[S@](C)=O", "enthalpy_above_the_lowest_of_these_kj_per_mol": 179.1}
{"isomer": "CS(=O)(=O)[C@@H]1CCC=C[C@H]1C(F)(F)F", "enthalpy_above_the_lowest_of_these_kj_per_mol": 0.0}